# Bonds broken and formed (calculated, gas phase, 298.15 K, bond dissociation enthalpies in kcal/mol, ±0.6 kcal/mol)

C=CC1CCCCC1C(=O)OC + OO (hydrogen peroxide) -> COC(=O)C1CCCCC1O + C=CO (vinyl alcohol); broken C-C in C=CC1CCCCC1C(=O)OC 100.8, O-O in OO (hydrogen peroxide) 50.1; formed C-O in COC(=O)C1CCCCC1O 98.8, C-O in C=CO (vinyl alcohol) 109.7; ΔH 150.9 - 208.5 = -57.6 kcal/mol